## Calculated tautomers (gas phase, 298.15 K, machine-learned potential, ±1.4 kJ/mol)

tautomer A,tautomer B,ΔH (A to B) (kJ/mol),ΔG (A to B) (kJ/mol),B at equilibrium (%)
COC(=O)c1cc(=O)[nH]o1,COC(=O)c1cc(O)no1,-24,-23,>99
NCCC(=O)CS,NCCC(O)=CS,24,27,<1
NCCC(O)C=S,NCCC(O)=CS,-33,-32,>99
NCC=C(O)CS,NCCC(O)=CS,-20,-17,>99
O=C1CC=C(O)S1,Oc1ccc(O)s1,39,38,<1
O=C1CCC(=O)S1,Oc1ccc(O)s1,110,108,<1